# Bond strengths, computed (gas phase, 298.15 K, some bonds left out, ±2 kJ/mol)

## O=C(O)CCN=Cc1ccc(C(F)(F)F)cc1

| bond | radicals formed | bond dissociation enthalpy (kJ/mol) |
| --- | --- | --- |
| C-O | O=[C]CCN=Cc1ccc(C(F)(F)F)cc1 + hydroxyl radical, [OH] | 460 |
| C-C | O=[C]O + [CH2]CN=Cc1ccc(C(F)(F)F)cc1 | 395 |
| C-C | [CH2]C(=O)O + [CH2]N=Cc1ccc(C(F)(F)F)cc1 | 297 |
| C-N | [CH2]CC(=O)O + [N]=Cc1ccc(C(F)(F)F)cc1 | 330 |
| C-C | [CH]=NCCC(=O)O + FC(F)(F)c1cc[c]cc1 | 450 |
| C-C | O=C(O)CCN=Cc1cc[c]cc1 + F[C](F)F | 462 |
| C-F | O=C(O)CCN=Cc1ccc([C](F)F)cc1 + fluorine atom, [F] | 492 |
| O-H | [O]C(=O)CCN=Cc1ccc(C(F)(F)F)cc1 + hydrogen atom, [H] | 461 |
| C-H | O=C(O)[CH]CN=Cc1ccc(C(F)(F)F)cc1 + hydrogen atom, [H] | 404 |
| C-H | O=C(O)C[CH]N=Cc1ccc(C(F)(F)F)cc1 + hydrogen atom, [H] | 347 |
| C-H | O=C(O)CCN=[C]c1ccc(C(F)(F)F)cc1 + hydrogen atom, [H] | 417 |
| C-H | O=C(O)CCN=Cc1[c]cc(C(F)(F)F)cc1 + hydrogen atom, [H] | 476 |
| C-H | O=C(O)CCN=Cc1c[c]c(C(F)(F)F)cc1 + hydrogen atom, [H] | 477 |

## O=C(O)CCN=Cc1ccc([N+](=O)[O-])cc1

| bond | radicals formed | bond dissociation enthalpy (kJ/mol) |
| --- | --- | --- |
| C-O | O=[C]CCN=Cc1ccc([N+](=O)[O-])cc1 + hydroxyl radical, [OH] | 461 |
| C-C | O=[C]O + [CH2]CN=Cc1ccc([N+](=O)[O-])cc1 | 396 |
| C-C | [CH2]C(=O)O + [CH2]N=Cc1ccc([N+](=O)[O-])cc1 | 295 |
| C-N | [CH2]CC(=O)O + [N]=Cc1ccc([N+](=O)[O-])cc1 | 332 |
| C-C | [CH]=NCCC(=O)O + O=[N+]([O-])c1cc[c]cc1 | 451 |
| O-H | [O]C(=O)CCN=Cc1ccc([N+](=O)[O-])cc1 + hydrogen atom, [H] | 462 |
| C-H | O=C(O)[CH]CN=Cc1ccc([N+](=O)[O-])cc1 + hydrogen atom, [H] | 404 |
| C-H | O=C(O)C[CH]N=Cc1ccc([N+](=O)[O-])cc1 + hydrogen atom, [H] | 344 |
| C-H | O=C(O)CCN=[C]c1ccc([N+](=O)[O-])cc1 + hydrogen atom, [H] | 418 |
| C-H | O=C(O)CCN=Cc1[c]cc([N+](=O)[O-])cc1 + hydrogen atom, [H] | 477 |
| C-H | O=C(O)CCN=Cc1c[c]c([N+](=O)[O-])cc1 + hydrogen atom, [H] | 483 |
| C-N | O=C(O)CCN=Cc1cc[c]cc1 + O=[N+][O-] | 308 |

## O=C(O)CCN=Cc1ccncc1

| bond | radicals formed | bond dissociation enthalpy (kJ/mol) |
| --- | --- | --- |
| C-O | O=[C]CCN=Cc1ccncc1 + hydroxyl radical, [OH] | 460 |
| C-C | O=[C]O + [CH2]CN=Cc1ccncc1 | 395 |
| C-C | [CH2]C(=O)O + [CH2]N=Cc1ccncc1 | 297 |
| C-N | [CH2]CC(=O)O + [N]=Cc1ccncc1 | 329 |
| C-C | [CH]=NCCC(=O)O + [c]1ccncc1 | 444 |
| O-H | [O]C(=O)CCN=Cc1ccncc1 + hydrogen atom, [H] | 461 |
| C-H | O=C(O)[CH]CN=Cc1ccncc1 + hydrogen atom, [H] | 402 |
| C-H | O=C(O)C[CH]N=Cc1ccncc1 + hydrogen atom, [H] | 347 |
| C-H | O=C(O)CCN=[C]c1ccncc1 + hydrogen atom, [H] | 418 |
| C-H | O=C(O)CCN=Cc1[c]cncc1 + hydrogen atom, [H] | 476 |
| C-H | O=C(O)CCN=Cc1c[c]ncc1 + hydrogen atom, [H] | 449 |

## O=CC=NCc1ccc([N+](=O)[O-])cc1

| bond | radicals formed | bond dissociation enthalpy (kJ/mol) |
| --- | --- | --- |
| C-C | formyl radical, [CH]=O + [CH]=NCc1ccc([N+](=O)[O-])cc1 | 345 |
| C-N | [N]=CC=O + [CH2]c1ccc([N+](=O)[O-])cc1 | 264 |
| C-C | [CH2]N=CC=O + O=[N+]([O-])c1cc[c]cc1 | 362 |
| C-H | O=[C]C=NCc1ccc([N+](=O)[O-])cc1 + hydrogen atom, [H] | 389 |
| C-H | O=C[C]=NCc1ccc([N+](=O)[O-])cc1 + hydrogen atom, [H] | 408 |
| C-H | O=CC=N[CH]c1ccc([N+](=O)[O-])cc1 + hydrogen atom, [H] | 309 |
| C-H | O=CC=NCc1[c]cc([N+](=O)[O-])cc1 + hydrogen atom, [H] | 475 |
| C-H | O=CC=NCc1c[c]c([N+](=O)[O-])cc1 + hydrogen atom, [H] | 483 |

## O=[N+]([O-])C=NCC(F)(F)F

| bond | radicals formed | bond dissociation enthalpy (kJ/mol) |
| --- | --- | --- |
| C-N | [N]=C[N+](=O)[O-] + [CH2]C(F)(F)F | 338 |
| C-C | [CH2]N=C[N+](=O)[O-] + F[C](F)F | 350 |
| C-F | O=[N+]([O-])C=NC[C](F)F + fluorine atom, [F] | 534 |
| C-H | O=[N+]([O-])[C]=NCC(F)(F)F + hydrogen atom, [H] | 432 |
| C-H | O=[N+]([O-])C=N[CH]C(F)(F)F + hydrogen atom, [H] | 374 |
| C-N | O=[N+][O-] + [CH]=NCC(F)(F)F | 232 |

## O=[N+]([O-])C=NCc1ccncc1

| bond | radicals formed | bond dissociation enthalpy (kJ/mol) |
| --- | --- | --- |
| C-N | [N]=C[N+](=O)[O-] + [CH2]c1ccncc1 | 289 |
| C-C | [CH2]N=C[N+](=O)[O-] + [c]1ccncc1 | 367 |
| C-H | O=[N+]([O-])[C]=NCc1ccncc1 + hydrogen atom, [H] | 426 |
| C-H | O=[N+]([O-])C=N[CH]c1ccncc1 + hydrogen atom, [H] | 322 |
| C-H | O=[N+]([O-])C=NCc1[c]cncc1 + hydrogen atom, [H] | 473 |
| C-H | O=[N+]([O-])C=NCc1c[c]ncc1 + hydrogen atom, [H] | 450 |
| C-N | O=[N+][O-] + [CH]=NCc1ccncc1 | 236 |

## O=[N+]([O-])CN=CCCO

| bond | radicals formed | bond dissociation enthalpy (kJ/mol) |
| --- | --- | --- |
| C-N | [CH2][N+](=O)[O-] + [N]=CCCO | 313 |
| C-C | [CH]=NC[N+](=O)[O-] + [CH2]CO | 399 |
| C-C | [CH2]C=NC[N+](=O)[O-] + [CH2]O | 330 |
| C-O | [CH2]CC=NC[N+](=O)[O-] + hydroxyl radical, [OH] | 407 |
| C-H | O=[N+]([O-])[CH]N=CCCO + hydrogen atom, [H] | 364 |
| C-H | O=[N+]([O-])CN=[C]CCO + hydrogen atom, [H] | 409 |
| C-H | O=[N+]([O-])CN=C[CH]CO + hydrogen atom, [H] | 377 |
| C-H | O=[N+]([O-])CN=CC[CH]O + hydrogen atom, [H] | 401 |
| O-H | [O]CCC=NC[N+](=O)[O-] + hydrogen atom, [H] | 452 |
| C-N | O=[N+][O-] + [CH2]N=CCCO | 201 |

## O=[N+]([O-])CN=CCO

| bond | radicals formed | bond dissociation enthalpy (kJ/mol) |
| --- | --- | --- |
| C-N | [CH2][N+](=O)[O-] + [N]=CCO | 321 |
| C-C | [CH]=NC[N+](=O)[O-] + [CH2]O | 381 |
| C-O | [CH2]C=NC[N+](=O)[O-] + hydroxyl radical, [OH] | 357 |
| C-H | O=[N+]([O-])[CH]N=CCO + hydrogen atom, [H] | 367 |
| C-H | O=[N+]([O-])CN=[C]CO + hydrogen atom, [H] | 421 |
| C-H | O=[N+]([O-])CN=C[CH]O + hydrogen atom, [H] | 329 |
| O-H | [O]CC=NC[N+](=O)[O-] + hydrogen atom, [H] | 457 |
| C-N | O=[N+][O-] + [CH2]N=CCO | 202 |